# Electron affinities of radicals, computed (isolated molecules, 298.15 K, from a machine-learned potential, ±0.7 kcal/mol)

radical                                          anion                                             electron affinity (kcal/mol)
C[Si](C)(CBr)C(=C(N[NH])c1nncn1C(F)F)c1cn[nH]n1  C[Si](C)(CBr)C(=C(N[NH-])c1nncn1C(F)F)c1cn[nH]n1  42.0
C[Si](C)(CBr)C(=C([N]N)c1nncn1C(F)F)c1cn[nH]n1   C[Si](C)(CBr)C(=C([N-]N)c1nncn1C(F)F)c1cn[nH]n1   55.8
C[Si](C)([CH]C(=O)Nc1ccccc1)c1ccc(OC#N)cc1       C[Si](C)([CH-]C(=O)Nc1ccccc1)c1ccc(OC#N)cc1       62.3
C[Si](C)(CC(=O)[N]c1ccccc1)c1ccc(OC#N)cc1        C[Si](C)(CC(=O)[N-]c1ccccc1)c1ccc(OC#N)cc1        68.0
C[Si](C)(CC(Br)CO)CP(CC(F)(F)F)c1cnnc([NH])c1    C[Si](C)(CC(Br)CO)CP(CC(F)(F)F)c1cnnc([NH-])c1    68.2
C[Si](C)(CC(Br)C[O])CP(CC(F)(F)F)c1cnnc(N)c1     C[Si](C)(CC(Br)C[O-])CP(CC(F)(F)F)c1cnnc(N)c1     72.7
C[Si](C)(CBr)C(C1=N[N]N=C1)=C(NN)c1nncn1C(F)F    C[Si](C)(CBr)C(=C(NN)c1nncn1C(F)F)c1cn[n-]n1      80.2